# Computed isomers (isolated molecules, 298.15 K)

## C2H5BrS (±0.9 kJ/mol)

{"isomer": "CSCBr", "relative_enthalpy_kj_per_mol": 11.5}
{"isomer": "C[C@@H](S)Br", "relative_enthalpy_kj_per_mol": 0.6}
{"isomer": "SCCBr", "relative_enthalpy_kj_per_mol": 0.0}

## C7H9N (±0.8 kJ/mol)

{"isomer": "C#C/N=C/C=C/CC", "relative_enthalpy_kj_per_mol": 0.0}
{"isomer": "C#C/N=C/C=C\\CC", "relative_enthalpy_kj_per_mol": 8.3}
{"isomer": "C#C/N=C\\C=C\\CC", "relative_enthalpy_kj_per_mol": 2.5}
{"isomer": "C#C/N=C\\C=C/CC", "relative_enthalpy_kj_per_mol": 11.7}

## C8H15ClO2 (±0.9 kJ/mol)

{"isomer": "C[C@@]1(Cl)COCC[C@@H]1CCO", "relative_enthalpy_kj_per_mol": 2.5}
{"isomer": "C[C@@]1(Cl)COCC[C@H]1CCO", "relative_enthalpy_kj_per_mol": 0.0}

## C5H4N2O (±0.8 kJ/mol)

{"isomer": "C#C/C(CC#N)=N/O", "relative_enthalpy_kj_per_mol": 4.1}
{"isomer": "C#C/C(CC#N)=N\\O", "relative_enthalpy_kj_per_mol": 0.0}

## C8H6N2O (±2 kJ/mol)

{"isomer": "C#Cc1cccnc1C(N)=O", "relative_enthalpy_kj_per_mol": 0.0}
{"isomer": "C#Cc1cc(C=O)nc(C)n1", "relative_enthalpy_kj_per_mol": 75.2}
{"isomer": "C#Cc1ccc(C(N)=O)cn1", "relative_enthalpy_kj_per_mol": 7.0}

## C5H4F3NO2 (±2 kJ/mol)

{"isomer": "NC(=O)C(=C=O)CC(F)(F)F", "relative_enthalpy_kj_per_mol": 0.0}
{"isomer": "N#CCC(=O)[C@@H](O)C(F)(F)F", "relative_enthalpy_kj_per_mol": 53.0}
{"isomer": "NC(=O)CC#COC(F)(F)F", "relative_enthalpy_kj_per_mol": 168.6}